Tautomers, computed (gas phase, 298.15 K, ±0.4 kcal/mol)

tautomer A: tautomer B | ΔH (A to B) (kcal/mol) | ΔG (A to B) (kcal/mol)
- C#CC1C=C(O)N(O)C1: C#CC1CC(=O)N(O)C1 | -21.9 | -22.0